Heats of reaction, calculated (isolated molecules, 298.15 K, from a machine-learned potential, ±0.02 eV)

| reaction | heat of reaction (eV) |
| --- | --- |
| O=C(NO)NO + O ⇌ NO + O=C(O)NO | 0.128 |
| CNc1ccc[nH]1 + ClCl ⇌ CNc1cc(Cl)c[nH]1 + Cl | -1.202 |
| COCN=CCC(C)C + [H][H] ⇌ COCNCCC(C)C | -0.940 |
| Nc1cc(C(=O)O)on1 + C ⇌ Cc1cc(N)no1 + O=CO | 0.113 |